Geometry and vibrations (calculated, isolated molecules, Å, at the energy minimum)

C=C[C@@]1(C=O)Cc2cccc(/C=N/O)c21, C12H11NO2

26
C=C[C@@]1(C=O)Cc2cccc(/C=N/O)c21
C -0.22 -1.80 -1.50
H 2.81 0.73 1.92
C 0.26 1.45 1.77
H 2.88 -2.39 -1.02
H 0.86 2.08 2.41
C -1.00 -0.66 -0.74
C 0.31 -0.38 -0.00
H -0.14 -1.64 -2.57
C 2.33 -1.62 -0.48
C 2.97 -0.83 0.48
C 0.92 0.41 0.97
C 0.99 -1.36 -0.69
O -1.40 2.65 2.55
C 2.28 0.15 1.18
H -2.37 0.11 -2.27
H 4.02 -0.98 0.69
H -0.28 2.00 -1.06
H -0.60 -2.79 -1.28
C -2.10 -1.17 0.18
C -1.09 1.66 -1.69
O -2.55 -2.29 0.14
H -1.52 2.38 -2.38
N -1.01 1.61 1.72
H -2.35 2.68 2.42
C -1.55 0.42 -1.63
H -2.46 -0.42 0.90

Vibrational wavenumbers, cm⁻¹: 50, 64, 85, 100, 111, 120, 173, 197, 263, 268, 304, 325, 355, 380, 410, 424, 487, 520, 544, 557, 602, 672, 674, 731, 749, 784, 787, 889, 915, 920, 945, 962, 988, 991, 1010, 1016, 1042, 1074, 1074, 1105, 1126, 1178, 1191, 1207, 1238, 1263, 1272, 1296, 1325, 1372, 1397, 1447, 1450, 1462, 1476, 1518, 1623, 1653, 1676, 1683, 1764, 2982, 3074, 3124, 3136, 3141, 3156, 3174, 3191, 3205, 3246, 3837
Zero-point energy: 126.6 kcal/mol
Entropy at 298.15 K (vibrations below 60 cm^-1 counted as 60): 488.6 J/(mol K)
Rotational constants (GHz): 0.687, 0.617, 0.422

C=C[C@@]1(C=O)Cc2cccc(/C=N\O)c21, C12H11NO2

26
C=C[C@@]1(C=O)Cc2cccc(/C=N\O)c21
H -0.53 0.66 -2.88
H -3.02 -1.45 -1.72
C -2.40 -1.10 -0.90
N 0.89 1.12 2.63
C 0.81 1.95 -1.13
H -3.74 -1.72 0.66
C 0.73 0.45 -0.99
O 1.81 2.56 -1.40
C -2.80 -1.24 0.43
H -2.34 -0.96 2.49
O 1.14 1.82 1.45
C -0.38 -0.02 -0.06
C 2.07 -0.20 -0.88
H -0.16 2.47 -1.03
H 0.27 -0.92 -2.71
C -0.19 -0.10 -2.18
C -0.00 0.22 2.47
C -1.18 -0.49 -1.10
H 3.35 -1.63 -0.03
C -0.76 -0.16 1.28
C 2.36 -1.19 -0.05
H 1.85 2.42 1.70
H -0.24 -0.30 3.39
H 2.83 0.20 -1.55
H 1.63 -1.59 0.64
C -1.99 -0.80 1.48

Vibrational wavenumbers, cm⁻¹: 62, 70, 88, 96, 111, 170, 188, 200, 243, 271, 322, 347, 374, 391, 437, 472, 475, 540, 578, 599, 614, 663, 713, 752, 756, 780, 814, 861, 897, 907, 933, 940, 951, 990, 995, 1018, 1034, 1047, 1074, 1092, 1114, 1179, 1195, 1222, 1229, 1269, 1288, 1322, 1345, 1372, 1385, 1416, 1457, 1465, 1473, 1510, 1626, 1652, 1688, 1690, 1773, 2928, 3059, 3126, 3147, 3172, 3173, 3176, 3191, 3205, 3239, 3833
Zero-point energy: 126.9 kcal/mol
Entropy at 298.15 K (vibrations below 60 cm^-1 counted as 60): 480.2 J/(mol K)
Rotational constants (GHz): 0.840, 0.623, 0.466

C=C[C@@]1(CC(=O)[C@@H]2Cc3ncsc3CN2)CCC[C@@H]1S(N)(=O)=O, C15H21N3O3S2

44
C=C[C@@]1(CC(=O)[C@@H]2Cc3ncsc3CN2)CCC[C@@H]1S(N)(=O)=O
C -2.54 0.83 -0.68
H -0.89 -1.26 -0.44
H -0.45 0.58 -5.15
C -2.87 1.94 -1.70
C 3.27 -1.20 2.00
C 1.02 -0.56 0.15
N 0.19 0.67 -4.37
H 0.44 2.21 0.54
H -1.58 2.38 -3.44
H 0.27 -1.83 5.88
H 3.53 -1.55 0.03
C 0.75 -1.83 4.91
C 2.23 -1.52 3.03
S 2.26 -1.04 4.67
N 0.25 -2.41 3.86
H -0.85 -0.51 1.14
C -0.63 2.05 0.45
C -1.02 0.91 -0.46
H 4.26 -1.49 2.36
H 0.52 1.68 -1.83
C 0.79 -2.77 1.42
H -3.09 0.93 0.25
O 1.78 0.37 -0.03
H -2.53 2.72 1.11
C 1.10 -2.23 2.78
H 1.12 0.33 -4.59
H 1.51 -2.46 -0.58
H -1.21 3.31 -2.00
N 2.99 -1.96 0.78
O 0.58 -0.99 -2.57
S -0.41 -0.06 -3.03
O -1.74 -0.50 -3.34
H -0.28 -2.73 1.24
H 3.29 -0.12 1.83
C -1.53 2.33 -2.36
C 1.58 -1.96 0.40
C -0.50 1.30 -1.87
H 1.10 -3.82 1.36
H -2.79 -0.14 -1.10
H -3.57 1.56 -2.45
C -1.46 2.83 1.15
H -1.06 3.61 1.79
C -0.48 -0.41 0.11
H -3.33 2.80 -1.23

Vibrational wavenumbers, cm⁻¹: 17, 23, 46, 57, 73, 84, 104, 122, 142, 161, 182, 190, 195, 233, 247, 258, 271, 283, 311, 316, 333, 348, 370, 383, 388, 425, 428, 480, 488, 505, 515, 543, 571, 598, 617, 631, 643, 673, 695, 710, 719, 738, 756, 766, 805, 811, 833, 839, 871, 883, 899, 911, 924, 929, 942, 972, 983, 1002, 1012, 1044, 1050, 1052, 1064, 1076, 1085, 1096, 1110, 1139, 1151, 1175, 1182, 1199, 1205, 1214, 1232, 1243, 1251, 1262, 1268, 1279, 1281, 1314, 1320, 1330, 1330, 1340, 1352, 1362, 1389, 1392, 1403, 1418, 1450, 1456, 1458, 1489, 1490, 1500, 1503, 1513, 1522, 1592, 1598, 1684, 1758, 3009, 3024, 3050, 3064, 3066, 3070, 3074, 3075, 3080, 3108, 3110, 3117, 3121, 3133, 3152, 3179, 3229, 3239, 3538, 3542, 3652
Zero-point energy: 225.2 kcal/mol
Entropy at 298.15 K (vibrations below 60 cm^-1 counted as 60): 635.9 J/(mol K)
Rotational constants (GHz): 0.449, 0.139, 0.123

C=C[C@@]1(CC(=O)[C@@H]2Cc3ncsc3CN2)CCC[C@H]1S(N)(=O)=O, C15H21N3O3S2

44
C=C[C@@]1(CC(=O)[C@@H]2Cc3ncsc3CN2)CCC[C@H]1S(N)(=O)=O
C 0.25 3.76 -1.98
H -1.76 -4.42 1.75
H 3.44 -3.15 0.84
H -1.51 1.62 -0.75
O -0.92 1.07 1.33
O 1.74 0.44 0.13
N 0.78 5.03 -2.06
C -1.62 2.22 -2.70
C 2.44 -3.03 0.45
C 0.13 -1.12 -0.72
H -0.90 -0.96 -1.05
H 0.70 1.05 -2.55
H -2.69 2.36 -2.57
H 0.92 0.75 3.78
H -1.47 1.74 -3.67
H -0.04 -4.57 2.04
C 0.81 0.23 -0.62
H 0.02 -2.61 3.30
H 0.65 -1.65 -1.52
C 0.92 2.69 -1.17
S -1.36 4.98 -3.48
C 0.32 1.33 -1.56
C 1.57 -2.22 1.05
C -0.82 -3.88 1.72
C -0.52 -3.34 0.31
C -0.80 -1.48 1.66
H -1.74 -2.59 3.28
H 0.75 2.86 -0.11
H 1.50 0.62 2.18
C 0.02 5.77 -2.82
H 2.21 -3.57 -0.46
H 1.99 2.70 -1.34
S -0.66 0.13 2.39
N -1.14 1.33 -1.65
H 1.88 -1.70 1.95
H 0.10 -4.01 -0.28
C -0.86 -2.64 2.65
H 0.23 6.80 -3.04
H -1.45 -3.17 -0.24
C -0.90 3.54 -2.67
O -1.47 0.17 3.56
C 0.16 -1.97 0.55
H -1.79 -1.37 1.18
N 0.89 0.25 2.90

Vibrational wavenumbers, cm⁻¹: 23, 44, 49, 62, 78, 115, 124, 135, 137, 159, 170, 192, 208, 214, 228, 236, 265, 281, 290, 312, 326, 345, 354, 369, 384, 436, 455, 491, 505, 508, 528, 545, 567, 580, 593, 624, 650, 658, 685, 692, 710, 731, 755, 784, 806, 832, 844, 867, 879, 884, 910, 920, 931, 944, 952, 964, 1000, 1024, 1031, 1031, 1042, 1056, 1075, 1105, 1108, 1113, 1122, 1142, 1149, 1157, 1170, 1188, 1197, 1207, 1240, 1246, 1258, 1268, 1276, 1290, 1296, 1331, 1332, 1338, 1345, 1346, 1349, 1366, 1372, 1378, 1389, 1408, 1450, 1458, 1464, 1478, 1493, 1494, 1504, 1509, 1520, 1578, 1590, 1679, 1758, 2985, 3020, 3024, 3025, 3042, 3052, 3071, 3077, 3090, 3105, 3106, 3114, 3125, 3142, 3143, 3204, 3228, 3235, 3483, 3505, 3624
Zero-point energy: 225.1 kcal/mol
Entropy at 298.15 K (vibrations below 60 cm^-1 counted as 60): 633.7 J/(mol K)
Rotational constants (GHz): 0.498, 0.120, 0.114

C=C[C@@]1(CC(=O)[C@H]2Cc3ncsc3CN2)CCC[C@H]1S(N)(=O)=O, C15H21N3O3S2

44
C=C[C@@]1(CC(=O)[C@H]2Cc3ncsc3CN2)CCC[C@H]1S(N)(=O)=O
H -3.26 0.15 -1.28
C -0.64 -0.22 -1.32
H -4.82 0.20 0.57
C 0.56 -1.12 -1.09
H -1.23 -0.65 -2.13
O 0.51 -2.31 -1.31
S 6.14 0.47 0.10
C 2.61 -1.34 0.38
C -2.87 0.55 -0.34
C 4.00 -0.81 0.52
C 1.85 -0.47 -0.62
S -2.83 2.31 -0.61
C 5.96 -0.56 1.47
H -2.28 -2.08 -0.55
C 3.82 0.56 -1.60
N -4.37 2.60 -1.12
H -0.31 0.77 -1.61
H 2.11 -1.32 1.35
H -3.59 0.83 1.66
H 6.76 -0.67 2.19
H -1.29 -2.12 0.88
C 4.55 0.05 -0.39
H 2.85 -1.10 -2.27
N 2.61 -0.21 -1.86
H -3.10 -1.35 2.26
C -0.76 0.56 1.05
H -0.72 -0.94 2.54
H -4.38 2.92 -2.08
H 3.54 1.61 -1.46
N 4.81 -1.16 1.58
C -3.31 -1.28 1.19
O -1.95 2.57 -1.70
C -1.52 -0.15 -0.06
C -2.04 -1.53 0.36
O -2.66 2.97 0.65
H -0.46 1.58 0.82
H 4.45 0.51 -2.49
H -4.84 3.24 -0.49
C -3.77 0.15 0.83
H 1.63 0.50 -0.18
H 2.62 -2.37 0.04
H 0.11 0.65 2.95
C -0.44 0.06 2.24
H -4.07 -2.02 0.96

Vibrational wavenumbers, cm⁻¹: 7, 24, 29, 42, 74, 75, 90, 111, 134, 142, 155, 170, 174, 196, 206, 245, 258, 277, 282, 297, 325, 333, 341, 382, 400, 428, 455, 482, 502, 508, 519, 524, 574, 583, 604, 638, 645, 654, 689, 696, 722, 737, 769, 790, 806, 831, 851, 861, 872, 887, 917, 919, 938, 944, 946, 956, 1001, 1009, 1032, 1039, 1053, 1064, 1073, 1076, 1089, 1101, 1114, 1131, 1138, 1174, 1185, 1192, 1201, 1217, 1230, 1245, 1255, 1268, 1277, 1289, 1291, 1317, 1328, 1338, 1350, 1357, 1359, 1364, 1367, 1387, 1404, 1417, 1455, 1457, 1483, 1487, 1492, 1496, 1497, 1506, 1523, 1586, 1591, 1688, 1764, 3035, 3046, 3056, 3057, 3060, 3062, 3071, 3079, 3091, 3094, 3107, 3121, 3125, 3134, 3147, 3157, 3230, 3240, 3498, 3536, 3650
Zero-point energy: 225.0 kcal/mol
Entropy at 298.15 K (vibrations below 60 cm^-1 counted as 60): 649.5 J/(mol K)
Rotational constants (GHz): 0.472, 0.108, 0.102

C=C[C@@]1(CC(=O)c2cnno2)CC[C@@H]2CCC[C@H]2O1, C14H18N2O3

37
C=C[C@@]1(CC(=O)c2cnno2)CC[C@@H]2CCC[C@H]2O1
O -0.43 -4.02 0.33
H 3.01 -2.67 -0.78
H 0.73 2.21 2.75
C -1.20 -3.99 -1.71
H 0.99 -0.31 2.73
N -0.22 -5.29 -0.29
N -0.67 -5.23 -1.46
C -0.66 3.60 -1.18
C -0.23 1.36 -0.45
C -0.79 -1.21 0.96
H -0.64 -1.95 1.75
C 1.05 0.29 1.82
C 0.28 1.60 1.96
H 1.35 2.50 0.35
H -0.88 1.82 -2.48
H 1.75 -2.33 1.26
H -0.10 4.44 0.79
C -1.39 -1.85 -0.26
H -1.48 -0.45 1.30
H 2.15 -1.22 -1.56
O -2.15 -1.27 -1.00
C 0.30 2.29 0.62
H -0.76 1.41 2.26
H -1.27 1.10 -0.20
H 0.79 2.23 -2.10
C -1.03 -3.26 -0.58
H -0.02 4.38 -1.59
H -1.68 3.83 -1.48
O 0.53 0.17 -0.57
C -0.54 3.54 0.37
C 2.29 -1.87 -0.71
H -1.64 -3.72 -2.65
C 0.60 -0.58 0.63
H -1.52 3.41 0.82
H 2.11 0.52 1.66
C -0.23 2.21 -1.70
C 1.61 -1.67 0.41

Vibrational wavenumbers, cm⁻¹: 19, 41, 58, 83, 90, 97, 112, 154, 170, 202, 211, 240, 276, 293, 342, 356, 405, 429, 449, 486, 496, 510, 530, 602, 621, 637, 667, 673, 685, 687, 735, 772, 812, 828, 858, 886, 900, 910, 930, 956, 969, 974, 978, 989, 998, 1019, 1021, 1025, 1058, 1074, 1100, 1113, 1120, 1141, 1152, 1167, 1176, 1194, 1207, 1234, 1249, 1271, 1279, 1286, 1303, 1317, 1320, 1328, 1333, 1341, 1344, 1358, 1374, 1381, 1414, 1418, 1423, 1449, 1482, 1487, 1495, 1502, 1505, 1523, 1605, 1692, 1750, 2988, 3005, 3027, 3038, 3042, 3059, 3072, 3073, 3076, 3089, 3098, 3113, 3128, 3136, 3152, 3165, 3256, 3309
Zero-point energy: 193.0 kcal/mol
Entropy at 298.15 K (vibrations below 60 cm^-1 counted as 60): 549.2 J/(mol K)
Rotational constants (GHz): 0.849, 0.232, 0.213